Computed tautomeric equilibria (isolated molecules, 298.15 K, from a machine-learned potential, ±0.5 kcal/mol):

| tautomer A | tautomer B | ΔH (A to B) (kcal/mol) | ΔG (A to B) (kcal/mol) |
| --- | --- | --- | --- |
| C=C(O)CC(=O)C(O)=CCCl | CC(=O)CC(=O)C(=O)CCCl | -14.3 | -16.0 |
| CC(=O)CC(=O)C(O)=CCCl | CC(=O)CC(=O)C(=O)CCCl | -3.3 | -4.2 |
| C=C(O)CC(=O)C(=O)CCCl | CC(=O)CC(=O)C(=O)CCCl | -12.2 | -14.0 |
| CC(=O)C=C(O)C(O)=CCCl | CC(=O)CC(=O)C(=O)CCCl | -3.0 | -4.1 |
| CC(C)C=C(O)NCC(=N)O | CC(C)CC(=O)NCC(N)=O | -39.6 | -39.5 |
| CC(C)C=C(O)NCC(N)=O | CC(C)CC(=O)NCC(N)=O | -27.0 | -26.8 |
| CC(C)CC(O)=NCC(N)=O | CC(C)CC(=O)NCC(N)=O | -12.9 | -13.1 |
| CC(C)CC(O)=NCC(=N)O | CC(C)CC(=O)NCC(N)=O | -25.9 | -26.2 |
| CCc1cc(C(N)N=O)cc(C(O)=Nc2nnco2)c1C#N | CCc1cc(C(N)=NO)cc(C(=O)Nc2nnco2)c1C#N | -26.9 | -26.8 |
| CCc1cc(C(=N)NO)cc(C(=O)Nc2nnco2)c1C#N | CCc1cc(C(N)=NO)cc(C(=O)Nc2nnco2)c1C#N | -10.8 | -10.9 |
| CCc1cc(C(=N)NO)cc(C(O)=Nc2nnco2)c1C#N | CCc1cc(C(N)=NO)cc(C(=O)Nc2nnco2)c1C#N | -10.7 | -11.4 |
| CCc1cc(C(N)N=O)cc(C(=O)Nc2nnco2)c1C#N | CCc1cc(C(N)=NO)cc(C(=O)Nc2nnco2)c1C#N | -27.2 | -26.5 |